Proton affinities (calculated, gas phase, 298.15 K, ±1.9 kJ/mol):

CC1NC(O)CCS1

ion formed	atom	proton affinity (kJ/mol)
CC1[NH2+]C(O)CCS1	N	922.0
CC1NC(O)CC[SH+]1	S	860.1

NC1(F)CCCCCC1

ion formed	atom	proton affinity (kJ/mol)
[NH3+]C1(F)CCCCCC1	N	889.7

Fc1cccnc1F

ion formed	atom	proton affinity (kJ/mol)
Fc1ccc[nH+]c1F	N	856.6

N#CCC#CCC=O

ion formed	atom	proton affinity (kJ/mol)
[NH+]#CCC#CCC=O	N	794.0
N#CCC#CCC=[OH+]	O	784.0

CC(N)C(F)F

ion formed	atom	proton affinity (kJ/mol)
CC([NH3+])C(F)F	N	887.7